Computed proton affinities (gas phase, 298.15 K, machine-learned potential, ±0.5 kcal/mol)

O=[N+]([O-])c1ccnnc1:

ion formed,atom,proton affinity (kcal/mol)
O=[N+]([O-])c1ccn[nH+]c1,N,204.9
O=[N+]([O-])c1cc[nH+]nc1,N,204.9

O=[N+]([O-])c1ccns1:

ion formed,atom,proton affinity (kcal/mol)
O=[N+]([O-])c1cc[nH+]s1,N,196.0

O=[N+]([O-])c1cn[nH]n1:

ion formed,atom,proton affinity (kcal/mol)
O=[N+]([O-])c1c[nH+][nH]n1,N,181.8
O=[N+]([O-])c1cn[nH][nH+]1,N,181.2

O=[N+]([O-])c1cnn[nH]1:

ion formed,atom,proton affinity (kcal/mol)
O=[N+]([O-])c1c[nH+]n[nH]1,N,198.1
O=[N+]([O-])c1cn[nH+][nH]1,N,185.2

O=[N+]([O-])c1cnnnc1:

ion formed,atom,proton affinity (kcal/mol)
O=[N+]([O-])c1cn[nH+]nc1,N,195.9
O=[N+]([O-])c1cnn[nH+]c1,N,192.1

O=[N+]([O-])c1nc(F)no1:

ion formed,atom,proton affinity (kcal/mol)
O=[N+]([O-])c1[nH+]c(F)no1,N,170.3
O=[N+]([O-])c1nc(F)[nH+]o1,N,168.4